# Geometry and vibrations, calculated (gas phase, Å, at the energy minimum)

## C=C/C=C(\C(=O)SC)[S@@](C)=O, C7H10O2S2

Harmonic vibrations (cm^-1): 40, 74, 86, 107, 121, 136, 147, 163, 219, 233, 258, 281, 332, 344, 363, 428, 465, 532, 610, 657, 691, 720, 742, 929, 949, 951, 960, 964, 981, 983, 988, 1035, 1068, 1116, 1219, 1320, 1327, 1339, 1355, 1454, 1456, 1466, 1470, 1478, 1620, 1670, 1703, 3046, 3066, 3134, 3149, 3158, 3160, 3167, 3168, 3210, 3248
Zero-point energy: 4.281 eV
Entropy at 298.15 K (vibrations below 60 cm^-1 counted as 60): 483.4 J/(mol K)
Rotational constants (GHz): 0.934, 0.691, 0.440

21
C=C/C=C(\C(=O)SC)[S@@](C)=O C7H10O2S2
H 0.07 -0.54 2.70
H -0.06 -2.14 -1.32
C 0.18 0.95 0.19
O 1.26 -2.89 0.32
S 1.59 1.59 1.06
C -1.07 -0.44 -2.24
C 1.00 3.28 1.28
H -1.34 -2.21 -3.36
H -1.28 0.61 -2.15
H -2.14 -0.69 -4.04
H 0.88 3.76 0.32
H 0.66 -2.19 3.07
H 0.05 3.27 1.81
C -0.27 -1.08 -1.21
H -0.75 -1.98 1.99
O -0.76 1.65 -0.11
H 1.76 3.79 1.87
C 0.28 -0.49 -0.13
S 1.31 -1.54 0.91
C -1.54 -1.15 -3.27
C 0.19 -1.56 2.32

## C=C/C=C(/C(=O)SC)c1ccc(C(F)(F)F)cc1, C13H11F3OS

Harmonic vibrations (cm^-1): 9, 25, 34, 41, 70, 97, 108, 121, 124, 152, 209, 214, 232, 245, 269, 303, 366, 398, 406, 412, 433, 496, 514, 547, 585, 596, 639, 641, 683, 706, 718, 744, 770, 792, 857, 860, 869, 943, 962, 972, 978, 980, 989, 993, 1028, 1039, 1088, 1116, 1126, 1178, 1195, 1206, 1208, 1232, 1314, 1322, 1341, 1355, 1357, 1377, 1435, 1460, 1467, 1478, 1556, 1617, 1628, 1665, 1671, 1715, 3064, 3150, 3164, 3165, 3166, 3177, 3190, 3192, 3211, 3214, 3247
Zero-point energy: 5.716 eV
Entropy at 298.15 K (vibrations below 60 cm^-1 counted as 60): 573.4 J/(mol K)
Rotational constants (GHz): 0.542, 0.209, 0.163

29
C=C/C=C(/C(=O)SC)c1ccc(C(F)(F)F)cc1 C13H11F3OS
O 2.31 -1.99 1.89
C -1.70 2.40 -3.22
C -0.10 2.10 -1.33
C -0.24 -0.92 2.28
H 3.79 -3.09 0.02
H 4.61 -2.07 -1.19
H -2.44 -0.08 -2.45
C 1.78 -1.36 1.01
H -1.53 -1.41 -0.57
C -2.17 -0.64 3.74
H 1.21 1.75 0.33
C -1.54 -0.38 2.59
C -1.14 -0.42 -0.78
H -2.01 0.27 1.86
H 0.24 -1.54 3.04
F -2.67 3.21 -2.78
C -0.10 0.08 0.01
C 0.44 -0.72 1.13
H -1.72 -1.29 4.49
C 4.04 -2.08 -0.26
H 4.62 -1.61 0.53
C -1.13 1.58 -2.11
H -3.14 -0.22 3.97
S 2.54 -1.14 -0.58
F -0.78 3.18 -3.79
F -2.24 1.65 -4.18
C -1.65 0.32 -1.84
H 0.30 3.07 -1.55
C 0.41 1.35 -0.28

## C=C/C=C(\C(=O)SC)c1ccc(C(F)(F)F)cc1, C13H11F3OS

Harmonic vibrations (cm^-1): 7, 27, 37, 58, 67, 104, 109, 128, 133, 152, 191, 215, 226, 265, 279, 326, 353, 390, 412, 420, 437, 476, 504, 553, 585, 592, 620, 640, 666, 697, 736, 744, 762, 788, 854, 859, 933, 937, 948, 953, 978, 980, 988, 992, 1032, 1038, 1066, 1093, 1128, 1178, 1206, 1207, 1212, 1286, 1312, 1319, 1341, 1354, 1356, 1363, 1436, 1456, 1467, 1478, 1554, 1615, 1624, 1666, 1669, 1709, 3064, 3138, 3146, 3164, 3166, 3191, 3192, 3210, 3215, 3219, 3246
Zero-point energy: 5.718 eV
Entropy at 298.15 K (vibrations below 60 cm^-1 counted as 60): 572.3 J/(mol K)
Rotational constants (GHz): 0.633, 0.185, 0.154

29
C=C/C=C(\C(=O)SC)c1ccc(C(F)(F)F)cc1 C13H11F3OS
F -2.80 -3.16 3.28
H 4.06 -1.23 -1.64
C -0.06 2.22 -2.84
H 0.94 2.07 -3.21
H -1.51 1.64 -1.36
C -0.89 3.09 -3.43
C -1.03 0.65 1.18
H -1.02 1.73 1.09
C -0.40 -0.12 0.20
H 4.48 0.45 -1.27
F -3.16 -1.23 4.17
H -1.00 -3.19 1.52
S 2.61 -0.31 0.03
F -1.31 -2.25 4.53
C -2.23 -1.99 3.59
O 2.07 0.25 -2.48
C 4.17 -0.50 -0.85
C -1.62 -1.33 2.39
C -1.00 -2.11 1.42
C 0.21 0.53 -0.99
H -1.90 3.24 -3.08
H -0.57 3.68 -4.29
H -2.11 0.66 3.03
C -1.63 0.05 2.27
C 1.61 0.18 -1.36
H 0.09 -2.12 -0.42
C -0.39 -1.51 0.34
H 4.89 -0.84 -0.11
C -0.49 1.44 -1.70

## C=C/C=C(/C(=O)SC)c1ccc(Cl)cc1, C12H11ClOS

Harmonic vibrations (cm^-1): 28, 40, 46, 74, 100, 120, 123, 144, 172, 220, 226, 280, 296, 304, 344, 387, 413, 464, 490, 516, 562, 636, 640, 682, 708, 738, 742, 763, 843, 847, 865, 941, 960, 966, 973, 979, 984, 988, 1029, 1036, 1108, 1120, 1124, 1194, 1197, 1232, 1293, 1321, 1326, 1354, 1376, 1424, 1458, 1467, 1478, 1530, 1608, 1623, 1647, 1668, 1715, 3064, 3150, 3164, 3166, 3166, 3179, 3187, 3189, 3213, 3214, 3247
Zero-point energy: 5.323 eV
Entropy at 298.15 K (vibrations below 60 cm^-1 counted as 60): 526.8 J/(mol K)
Rotational constants (GHz): 0.600, 0.305, 0.216

26
C=C/C=C(/C(=O)SC)c1ccc(Cl)cc1 C12H11ClOS
H 0.20 -0.54 -2.85
C 0.54 -1.13 1.30
C -0.09 -0.84 -1.84
H -2.40 0.69 3.02
C -1.58 0.19 2.53
C 1.80 3.79 -0.79
H 1.36 -1.64 0.82
H 2.62 3.44 -1.40
C 0.68 1.38 -1.24
Cl -1.19 -1.06 4.89
C 0.24 -1.40 2.63
H -0.47 -2.74 -3.70
O 0.89 1.72 -2.38
C -0.65 -2.16 -1.67
S 1.10 2.42 0.14
C -0.82 -0.73 3.23
C -0.79 -3.02 -2.70
H -1.21 -4.00 -2.56
C -1.28 0.44 1.20
H 0.83 -2.11 3.19
H 1.04 4.23 -1.43
C -0.22 -0.21 0.57
C 0.10 0.06 -0.86
H 2.14 4.51 -0.06
H -0.97 -2.45 -0.68
H -1.87 1.16 0.64

## C=C/C=C(\C(=O)SC)c1ccc(Cl)cc1, C12H11ClOS

Harmonic vibrations (cm^-1): 27, 43, 58, 72, 107, 122, 125, 154, 156, 227, 242, 274, 294, 319, 341, 392, 416, 456, 495, 503, 566, 602, 638, 666, 733, 737, 740, 745, 841, 844, 932, 936, 948, 951, 967, 979, 983, 987, 1033, 1036, 1067, 1121, 1122, 1199, 1210, 1285, 1295, 1318, 1325, 1353, 1358, 1426, 1455, 1466, 1478, 1528, 1607, 1620, 1644, 1668, 1709, 3063, 3137, 3145, 3163, 3165, 3188, 3190, 3213, 3214, 3220, 3246
Zero-point energy: 5.324 eV
Entropy at 298.15 K (vibrations below 60 cm^-1 counted as 60): 525.9 J/(mol K)
Rotational constants (GHz): 0.709, 0.265, 0.205

26
C=C/C=C(\C(=O)SC)c1ccc(Cl)cc1 C12H11ClOS
C 1.91 -1.55 2.18
H -1.18 -2.27 3.38
C 0.20 -0.39 0.90
H 2.32 -0.26 0.52
C -0.43 -1.82 2.75
O 0.42 1.16 -2.42
H -1.27 2.53 -1.85
C -1.00 1.60 0.10
S 0.69 -1.40 -1.89
C -2.33 3.57 -0.36
C -1.54 2.59 -0.80
H -2.58 3.65 0.69
C 1.07 -1.23 -3.64
H 1.40 -2.21 -3.97
C 0.91 -2.10 2.97
H -1.81 -0.74 1.53
C 1.55 -0.70 1.14
H 2.94 -1.78 2.37
C 0.32 0.31 -1.56
C -0.77 -0.96 1.72
H 1.87 -0.50 -3.77
H -2.74 4.32 -1.02
C -0.17 0.56 -0.17
H 0.19 -0.91 -4.19
Cl 1.36 -3.17 4.26
H -1.32 1.70 1.14

## C=C/C=C(/C(=O)[N+](=O)[O-])c1ccc([N+](=O)[O-])cc1, C11H8N2O5

Harmonic vibrations (cm^-1): 28, 36, 42, 47, 63, 87, 112, 143, 176, 186, 204, 263, 275, 295, 337, 358, 418, 431, 442, 477, 522, 543, 605, 638, 669, 699, 724, 747, 777, 790, 817, 853, 866, 874, 912, 936, 968, 983, 989, 998, 1026, 1036, 1122, 1132, 1143, 1188, 1201, 1277, 1317, 1327, 1341, 1385, 1395, 1411, 1434, 1466, 1537, 1586, 1603, 1624, 1650, 1653, 1675, 1811, 3153, 3167, 3193, 3196, 3207, 3236, 3237, 3253
Zero-point energy: 4.917 eV
Entropy at 298.15 K (vibrations below 60 cm^-1 counted as 60): 546.5 J/(mol K)
Rotational constants (GHz): 0.813, 0.210, 0.181

26
C=C/C=C(/C(=O)[N+](=O)[O-])c1ccc([N+](=O)[O-])cc1 C11H8N2O5
C 2.20 -1.47 0.79
O -2.89 1.53 3.01
H 2.56 -0.16 -2.32
H -3.57 -0.58 -2.79
N 3.95 -1.90 -0.88
O 0.11 1.60 2.71
C 2.71 -1.22 -0.47
O -2.25 3.32 1.94
H 0.62 -1.01 2.15
C -3.40 -0.00 -1.89
C -0.81 1.48 1.95
H 2.70 -2.16 1.44
H 0.47 1.00 -1.63
N -2.11 2.17 2.33
O 4.46 -2.67 -0.09
H -4.20 0.63 -1.54
O 4.39 -1.66 -2.00
H -2.87 1.25 0.34
C 2.12 -0.34 -1.36
C -2.23 -0.06 -1.23
C -2.01 0.69 -0.02
H -1.43 -0.70 -1.59
C 1.03 -0.83 1.17
C 0.95 0.30 -0.97
C -0.86 0.73 0.69
C 0.39 0.05 0.29